Conformers (calculated, isolated molecules, atoms numbered as in the SMILES, hydrogens last, ±0.004 eV)

C[S@](=O)C(CC=O)CC=O:

| conformer | shape | ΔE (eV) |
| --- | --- | --- |
| 1 | C1-S2-C4-C5 -153°; S2-C4-C5-C6 72°; C4-C5-C6-O7 4°; S2-C4-C8-C9 -170°; C4-C8-C9-O10 1° | 0.000 |
| 2 | C1-S2-C4-C5 -70°; S2-C4-C5-C6 108°; C4-C5-C6-O7 -115°; S2-C4-C8-C9 -170°; C4-C8-C9-O10 0° | 0.044 |
| 3 | C1-S2-C4-C5 71°; S2-C4-C5-C6 157°; C4-C5-C6-O7 -1°; S2-C4-C8-C9 -49°; C4-C8-C9-O10 122° | 0.049 |
| 4 | C1-S2-C4-C5 64°; S2-C4-C5-C6 160°; C4-C5-C6-O7 1°; S2-C4-C8-C9 90°; C4-C8-C9-O10 -4° | 0.066 |
| 5 | C1-S2-C4-C5 -66°; S2-C4-C5-C6 -147°; C4-C5-C6-O7 7°; S2-C4-C8-C9 163°; C4-C8-C9-O10 116° | 0.068 |

C[S@](=O)[C@@H](CC=O)CCC#N:

| conformer | shape | ΔE (eV) |
| --- | --- | --- |
| 1 | C1-S2-C4-C5 62°; S2-C4-C5-C6 -99°; C4-C5-C6-O7 2°; S2-C4-C8-C9 62°; C4-C8-C9-C10 57° | 0.000 |
| 2 | C1-S2-C4-C5 114°; S2-C4-C5-C6 -67°; C4-C5-C6-O7 -30°; S2-C4-C8-C9 62°; C4-C8-C9-C10 55° | 0.021 |
| 3 | C1-S2-C4-C5 69°; S2-C4-C5-C6 -100°; C4-C5-C6-O7 2°; S2-C4-C8-C9 -64°; C4-C8-C9-C10 -177° | 0.029 |
| 4 | C1-S2-C4-C5 76°; S2-C4-C5-C6 -167°; C4-C5-C6-O7 3°; S2-C4-C8-C9 61°; C4-C8-C9-C10 50° | 0.038 |
| 5 | C1-S2-C4-C5 76°; S2-C4-C5-C6 -163°; C4-C5-C6-O7 5°; S2-C4-C8-C9 73°; C4-C8-C9-C10 -180° | 0.070 |

C[S@](=O)[C@H](CC=O)Cc1ccc(F)cc1:

| conformer | shape | ΔE (eV) |
| --- | --- | --- |
| 1 | C1-S2-C4-C5 -145°; S2-C4-C5-C6 71°; C4-C5-C6-O7 5°; S2-C4-C8-C9 -74°; C4-C8-C9-C10 107° | 0.000 |
| 2 | C1-S2-C4-C5 -83°; S2-C4-C5-C6 169°; C4-C5-C6-O7 -5°; S2-C4-C8-C9 70°; C4-C8-C9-C10 -84° | 0.011 |
| 3 | C1-S2-C4-C5 -152°; S2-C4-C5-C6 162°; C4-C5-C6-O7 -6°; S2-C4-C8-C9 -78°; C4-C8-C9-C10 111° | 0.014 |
| 4 | C1-S2-C4-C5 67°; S2-C4-C5-C6 153°; C4-C5-C6-O7 -1°; S2-C4-C8-C9 -56°; C4-C8-C9-C10 -67° | 0.036 |
| 5 | C1-S2-C4-C5 -163°; S2-C4-C5-C6 165°; C4-C5-C6-O7 -9°; S2-C4-C8-C9 102°; C4-C8-C9-C10 103° | 0.042 |